**Reaction enthalpies from bond strengths, computed (isolated molecules, 298.15 K, bond dissociation enthalpies in kJ/mol, ±3 kJ/mol)**

CC(CCOC1NC1P(C)C)c1ccccc1C(N)=O + CCl -> C + CP(C)C1NC1OCCC(CCl)c1ccccc1C(N)=O: ΔH -13.8 kJ/mol
  broken: H-C in CC(CCOC1NC1P(C)C)c1ccccc1C(N)=O 425.3, C-Cl in CCl 349.7
  formed: H-C in C 438.0, C-Cl in CP(C)C1NC1OCCC(CCl)c1ccccc1C(N)=O 350.8